Computed conformers of OC/C=C\c1cccc(O)c1 (isolated molecules, atoms numbered as in the SMILES, hydrogens last, ±0.4 kJ/mol)

{"conformer": "1", "shape": "H12-O1-C2-C3 -51°; O1-C2-C3-C4 -88°; C3-C4-C5-C6 -148°; C8-C9-O10-H20 179°", "delta_e_kj_per_mol": 0.0}
{"conformer": "2", "shape": "H12-O1-C2-C3 61°; O1-C2-C3-C4 -137°; C3-C4-C5-C6 -40°; C8-C9-O10-H20 -1°", "delta_e_kj_per_mol": 2.3}
{"conformer": "3", "shape": "H12-O1-C2-C3 -61°; O1-C2-C3-C4 139°; C3-C4-C5-C6 -143°; C8-C9-O10-H20 179°", "delta_e_kj_per_mol": 2.4}
{"conformer": "4", "shape": "H12-O1-C2-C3 -51°; O1-C2-C3-C4 -90°; C3-C4-C5-C6 35°; C8-C9-O10-H20 1°", "delta_e_kj_per_mol": 3.6}
{"conformer": "5", "shape": "H12-O1-C2-C3 51°; O1-C2-C3-C4 90°; C3-C4-C5-C6 -35°; C8-C9-O10-H20 179°", "delta_e_kj_per_mol": 3.9}